**Proton affinities (calculated, gas phase, 298.15 K, from a machine-learned potential, ±2 kJ/mol)**

O=C(CCl)CCO:

ion formed	atom	proton affinity (kJ/mol)
OCCC(=[OH+])CCl	O	836

O=C(CF)CC(O)C1CO1:

ion formed	atom	proton affinity (kJ/mol)
OC(CC(=[OH+])CF)C1CO1	O	841
O=C(CF)CC([OH2+])C1CO1	O	835

O=C(CO)CC(O)S:

ion formed	atom	proton affinity (kJ/mol)
OCC(=[OH+])CC(O)S	O	835
O=C(CO)CC(O)[SH2+]	S	807

O=C(CS)CC(O)c1ccncc1:

ion formed	atom	proton affinity (kJ/mol)
O=C(CS)CC(O)c1cc[nH+]cc1	N	955
OC(CC(=[OH+])CS)c1ccncc1	O	857

O=C(CS)CCO:

ion formed	atom	proton affinity (kJ/mol)
OCCC(=[OH+])CS	O	862
O=C(C[SH2+])CCO	S	800

O=C(Cc1ccc(Cl)cc1)CC(O)B(O)O:

ion formed	atom	proton affinity (kJ/mol)
OB(O)C(O)CC(=[OH+])Cc1ccc(Cl)cc1	O	877
O=C(Cc1ccc(Cl)cc1)CC([OH2+])B(O)O	O	837